Distorted molecules: computed positions (Å) and forces (kcal/mol/Å, ±0.2); atoms in the order of the SMILES, hydrogens last

## C#Cc1cccnc1CF

Energy above the relaxed shape: 160.8 kcal/mol

{"atoms": ["C", "C", "C", "C", "C", "C", "N", "C", "C", "F", "H", "H", "H", "H", "H", "H"],
 "positions": [[2.222, -2.193, 0.345], [1.186, -1.413, 0.134], [-0.073, -0.684, -0.181], [-1.241, -1.063, -0.376], [-2.233, -0.325, -0.588], [-1.947, 0.991, -0.411], [-0.936, 1.603, -0.017], [0.126, 0.843, 0.027], [1.432, 1.312, 0.589], [1.759, 1.163, 1.624], [3.019, -2.768, 0.337], [-1.199, -2.086, -0.482], [-3.234, -0.767, -0.486], [-2.719, 1.534, -0.467], [1.462, 2.432, 0.384], [2.328, 0.922, -0.185]],
 "forces": [[-218.9, 160.1, -32.7], [90.4, -106.9, 5.9], [264.7, 174.4, 72.2], [3.4, -200.7, -22.1], [-131.7, 69.3, 1.5], [-65.8, -71.5, -22.7], [120.6, 49.2, 16.6], [9.1, -108.8, 26.9], [-59.7, 137.3, -549.1], [129.4, -108.9, 521.9], [78.1, -52.9, 4.5], [-29.1, -60.7, 1.2], [6.0, 19.0, -21.5], [-136.2, 102.4, -13.0], [-11.3, -13.2, -14.1], [-49.0, 11.9, 24.8]]}

## C#C[C@](O)(CC(=O)O)OC

Energy above the relaxed shape: 4.9 kcal/mol

{"atoms": ["C", "C", "C", "O", "C", "C", "O", "O", "O", "C", "H", "H", "H", "H", "H", "H", "H", "H"],
 "positions": [[2.49, 1.653, 0.557], [1.567, 0.967, 0.201], [0.396, 0.16, -0.196], [0.671, -0.374, -1.454], [-0.855, 1.042, -0.199], [-2.062, 0.267, -0.65], [-2.069, -0.563, -1.528], [-3.231, 0.58, -0.02], [0.118, -0.835, 0.758], [1.16, -1.787, 0.933], [3.313, 2.252, 0.858], [-0.173, -0.717, -1.788], [-1.022, 1.449, 0.792], [-0.703, 1.865, -0.899], [-3.894, 0.099, -0.366], [2.065, -1.303, 1.3], [1.376, -2.303, 0.0], [0.798, -2.492, 1.673]],
 "forces": [[-0.1, -0.1, -0.1], [0.0, 0.7, 0.1], [0.0, -1.5, -0.2], [-0.3, 0.1, -0.3], [-6.2, 2.1, 2.1], [-29.4, -8.9, -1.9], [8.2, 0.8, -1.1], [107.6, 70.7, 48.0], [-0.3, -0.1, 0.2], [-0.3, 0.2, 0.1], [-0.1, -0.1, 0.0], [0.2, 0.0, 0.0], [-0.1, 0.4, 0.5], [-0.5, -0.5, 0.4], [-79.1, -63.7, -47.9], [0.5, 0.2, 0.2], [0.0, -0.1, -0.2], [-0.1, -0.1, -0.1]]}

## C/C(CCl)=N/O

Energy above the relaxed shape: 119.6 kcal/mol

{"atoms": ["C", "C", "C", "Cl", "N", "O", "H", "H", "H", "H", "H", "H"],
 "positions": [[-1.164, 0.851, 1.238], [-0.043, 0.31, 0.04], [-0.238, -0.726, -0.939], [-0.114, -2.379, -0.064], [1.092, 0.686, 0.145], [2.192, 0.49, -0.952], [-0.571, 1.254, 1.832], [-1.916, 0.805, 0.516], [-1.121, -0.208, 1.703], [0.16, -0.766, -1.886], [-1.182, -0.836, -1.26], [2.685, 1.025, -0.625]],
 "forces": [[1.2, -238.1, -150.3], [-65.0, -22.7, 4.5], [-36.3, -59.3, 35.1], [9.2, 21.2, -13.7], [158.1, 105.3, 25.0], [-277.6, -252.5, -113.5], [92.8, 134.0, 112.7], [-48.9, 41.8, 3.8], [-24.8, 28.4, -7.5], [63.7, 6.6, -31.5], [-93.9, -0.1, -10.4], [221.4, 235.5, 145.7]]}

## C[S@](=O)[C@@H]1O[C@@H]1CCO

Energy above the relaxed shape: 140.4 kcal/mol

{"atoms": ["C", "S", "O", "C", "O", "C", "C", "C", "O", "H", "H", "H", "H", "H", "H", "H", "H", "H", "H"],
 "positions": [[0.407, 2.448, 1.947], [0.959, 0.973, 0.792], [0.853, 1.92, -0.59], [-0.634, 0.065, 1.178], [-0.397, -1.07, 1.745], [-0.632, -1.184, 0.315], [0.262, -1.712, -0.566], [-0.206, -1.313, -2.236], [-0.609, -0.077, -2.362], [0.613, 1.933, 2.889], [-0.352, 2.926, 1.695], [1.468, 3.294, 1.795], [-1.634, 0.932, 1.126], [-1.793, -1.562, 0.197], [0.412, -2.753, -0.43], [1.264, -1.28, -0.207], [-0.813, -2.153, -2.33], [0.804, -1.847, -2.793], [-0.055, 0.563, -1.882]],
 "forces": [[297.2, -84.4, 36.4], [-45.2, 135.6, -43.6], [-1.0, -82.8, 59.9], [-32.6, 113.1, -122.5], [6.7, -74.3, 62.6], [-193.1, 27.0, 72.6], [105.7, 26.0, -77.4], [145.5, -99.7, 77.2], [-23.3, 39.4, -19.3], [-22.6, 19.7, 8.6], [-163.8, 79.7, -51.3], [-76.8, -60.7, 10.2], [62.4, -69.3, 19.7], [66.1, 21.4, 3.5], [-5.7, -27.1, -6.8], [-17.8, -10.5, -29.7], [-58.1, -9.0, -18.6], [-49.0, 55.5, 19.3], [5.2, 0.2, -0.8]]}

## C=C[C@H](OC(=O)CCF)c1cccs1

Energy above the relaxed shape: 13.0 kcal/mol

{"atoms": ["C", "C", "C", "O", "C", "O", "C", "C", "F", "C", "C", "C", "C", "S", "H", "H", "H", "H", "H", "H", "H", "H", "H", "H", "H"],
 "positions": [[-0.246, 1.159, 3.15], [-0.402, -0.062, 2.644], [-0.023, -0.482, 1.257], [0.593, 0.647, 0.597], [1.476, 0.346, -0.368], [1.791, -0.774, -0.677], [2.056, 1.594, -0.985], [2.341, 1.401, -2.453], [1.138, 1.309, -3.138], [-1.19, -0.973, 0.46], [-1.194, -1.989, -0.456], [-2.461, -2.167, -1.072], [-3.39, -1.279, -0.61], [-2.739, -0.23, 0.572], [-0.556, 1.374, 4.162], [0.187, 1.957, 2.569], [-0.849, -0.85, 3.236], [0.713, -1.286, 1.297], [1.388, 2.436, -0.826], [2.993, 1.804, -0.465], [2.886, 2.252, -2.858], [2.893, 0.481, -2.625], [-0.31, -2.564, -0.687], [-2.714, -3.065, -1.97], [-4.424, -1.189, -0.899]],
 "forces": [[-0.5, -0.7, 0.2], [0.2, 1.0, -0.3], [0.7, -0.2, -0.4], [-0.1, -0.1, 0.3], [-0.2, 0.0, -0.1], [0.1, -0.2, 0.0], [0.4, 0.1, 0.4], [-0.5, 1.0, -0.1], [0.1, -0.2, -0.1], [-1.5, -0.5, -0.6], [1.9, -3.2, -2.4], [-17.7, -61.7, -61.6], [-3.4, -2.9, -3.9], [0.9, 0.0, 0.3], [0.1, 0.0, -0.2], [0.2, 0.3, -0.2], [-0.3, -0.6, 0.5], [-0.1, 0.2, 0.0], [0.0, 0.0, -0.2], [-0.1, 0.0, 0.0], [0.0, -0.3, 0.2], [0.4, -0.4, -0.1], [-0.1, 0.1, 0.1], [19.2, 68.3, 68.1], [0.6, 0.1, 0.3]]}

## C=CO[C@H](/C=C\CN)CN

Energy above the relaxed shape: 4.2 kcal/mol

{"atoms": ["C", "C", "O", "C", "C", "C", "C", "N", "C", "N", "H", "H", "H", "H", "H", "H", "H", "H", "H", "H", "H", "H", "H", "H"],
 "positions": [[1.162, 0.822, 2.658], [0.278, -0.137, 2.379], [0.158, -0.862, 1.241], [1.135, -0.65, 0.227], [1.019, 0.661, -0.504], [-0.075, 1.354, -0.825], [-1.503, 1.04, -0.5], [-2.211, 0.714, -1.748], [1.009, -1.835, -0.737], [-0.287, -2.018, -1.355], [1.12, 1.285, 3.631], [1.906, 1.167, 1.959], [-0.472, -0.444, 3.096], [2.124, -0.694, 0.697], [1.97, 1.04, -0.862], [0.071, 2.257, -1.412], [-1.563, 0.179, 0.156], [-1.939, 1.897, 0.027], [-2.159, 1.496, -2.389], [-3.193, 0.564, -1.559], [1.258, -2.741, -0.183], [1.764, -1.715, -1.516], [-0.62, -1.099, -1.895], [-0.981, -2.194, -0.641]],
 "forces": [[-0.1, 0.0, 0.2], [-0.2, -0.2, 0.5], [-0.2, 0.1, 0.4], [0.2, 0.8, -0.5], [-0.1, -0.8, 0.5], [0.3, 0.5, -0.4], [-0.4, -0.3, 0.9], [0.8, 0.7, -0.3], [-0.7, 1.8, -1.2], [-18.6, 54.4, -37.5], [0.0, -0.1, -0.3], [0.0, 0.0, 0.1], [0.4, 0.2, -0.4], [0.2, 0.1, 0.2], [0.1, 0.1, -0.1], [0.0, 0.1, 0.0], [0.0, 0.1, -0.2], [0.0, -0.2, -0.4], [-0.1, 0.1, -0.1], [-0.4, -0.3, 0.0], [-0.4, -0.3, 0.3], [-0.2, 0.1, 0.2], [20.5, -59.2, 38.2], [-1.2, 2.5, -0.1]]}

## CS/C=N\OC(=O)CB(O)O

Energy above the relaxed shape: 10.2 kcal/mol

{"atoms": ["C", "S", "C", "N", "O", "C", "O", "C", "B", "O", "O", "H", "H", "H", "H", "H", "H", "H", "H"],
 "positions": [[0.13, 0.369, -2.974], [1.114, -1.082, -3.403], [1.413, -2.005, -1.962], [1.128, -1.948, -0.822], [0.294, -0.807, -0.458], [-0.026, -0.698, 0.859], [0.334, -1.468, 1.709], [-0.888, 0.506, 1.086], [-0.659, 1.19, 2.501], [-0.096, 0.539, 3.544], [-1.084, 2.474, 2.642], [0.656, 1.006, -2.273], [0.008, 0.888, -3.922], [-0.839, 0.085, -2.583], [2.028, -2.867, -2.195], [-0.791, 1.215, 0.267], [-1.925, 0.154, 1.067], [0.162, -0.356, 3.284], [-0.935, 2.798, 3.533]],
 "forces": [[-0.5, -0.5, 0.1], [0.0, 3.3, -9.7], [40.9, -4.4, -176.6], [-55.6, 15.0, 212.6], [5.0, -1.8, -18.2], [7.3, -9.9, -3.6], [0.4, -0.8, 1.3], [0.0, 0.1, -1.9], [0.6, -0.2, 0.8], [-0.3, 0.6, 0.0], [-0.1, -0.2, -0.8], [0.1, 0.2, 0.3], [0.1, 0.0, 0.0], [0.2, 0.2, 0.0], [1.9, -1.3, -4.7], [-0.2, 0.0, 0.1], [0.2, -0.1, -0.1], [0.1, -0.3, -0.2], [0.1, 0.1, 0.6]]}

## C/N=C(\C)[C@H]1CO1

Energy above the relaxed shape: 54.7 kcal/mol

{"atoms": ["C", "N", "C", "C", "C", "C", "O", "H", "H", "H", "H", "H", "H", "H", "H", "H"],
 "positions": [[2.1, 0.969, -0.59], [1.409, 0.334, 0.401], [0.248, -0.183, 0.056], [-0.529, -0.057, -1.318], [-0.586, -0.805, 1.195], [-2.027, -0.716, 1.333], [-1.352, -1.798, 0.916], [2.404, 1.989, -0.158], [1.66, 1.155, -1.604], [3.251, 0.593, -0.73], [-1.244, -0.703, -1.198], [-0.717, 1.029, -1.632], [0.344, -0.455, -1.923], [0.159, -0.879, 2.134], [-2.536, 0.063, 0.639], [-2.393, -0.651, 2.401]],
 "forces": [[113.4, 71.4, -38.8], [-81.9, -69.4, 4.6], [-13.6, 44.9, 29.6], [171.3, 84.7, 9.5], [162.6, 92.9, 56.0], [-45.9, 116.0, 39.6], [-60.6, -146.6, -51.9], [-15.7, -21.2, -17.2], [4.8, -9.4, 20.6], [-64.5, 3.7, 5.1], [-102.2, -73.0, -5.7], [-2.4, -41.6, 14.0], [-38.4, 6.9, -8.4], [-45.0, 0.8, -40.8], [12.9, -47.1, 16.1], [5.2, -12.9, -32.2]]}